**Bonds broken and formed (calculated, isolated molecules, 298.15 K, bond dissociation enthalpies in kJ/mol, machine-learned potential, ±2 kJ/mol)**

CC=Cc1cccc(Cl)c1 + hydrogen, [H][H] → C=Cc1cccc(Cl)c1 + methane, C
Broken: C-C in CC=Cc1cccc(Cl)c1 426, H-H in hydrogen, [H][H] 435
Formed: C-H in C=Cc1cccc(Cl)c1 465, C-H in methane, C 438
ΔH = 861 - 903 = -42 kJ/mol

Sc1ccc(Br)s1 + hydrogen, [H][H] → 2-bromothiophene, Brc1cccs1 + hydrogen sulfide, S
Broken: C-S in Sc1ccc(Br)s1 384, H-H in hydrogen, [H][H] 435
Formed: C-H in 2-bromothiophene, Brc1cccs1 492, S-H in hydrogen sulfide, S 380
ΔH = 819 - 872 = -53 kJ/mol